## Bonds broken and formed, calculated (isolated molecules, 298.15 K, bond dissociation enthalpies in kcal/mol, machine-learned potential, ±0.5 kcal/mol)

CN(CCO)C(=O)CF + N (ammonia) -> NCCO (ethanolamine) + CNC(=O)CF: ΔH 0.5 kcal/mol
  broken: C-N in CN(CCO)C(=O)CF 92.6, N-H in N (ammonia) 107.2
  formed: C-N in NCCO (ethanolamine) 88.1, N-H in CNC(=O)CF 111.2